**Calculated geometry and vibrations (gas phase, Å, at the energy minimum)**

CN(c1ccnnc1)[C@@H](OC(=O)[C@H]1CCCSC1)C(=O)O, C13H17N3O4S:

Harmonic vibrations (cm^-1): 12, 16, 26, 31, 51, 68, 82, 110, 123, 137, 172, 178, 199, 215, 231, 265, 289, 321, 334, 347, 361, 378, 395, 420, 468, 482, 528, 544, 580, 615, 669, 675, 690, 708, 738, 757, 759, 796, 816, 842, 846, 862, 886, 906, 930, 948, 961, 983, 1004, 1015, 1028, 1047, 1063, 1069, 1082, 1105, 1124, 1129, 1147, 1157, 1178, 1189, 1206, 1215, 1250, 1274, 1296, 1306, 1319, 1323, 1333, 1344, 1348, 1376, 1386, 1393, 1408, 1426, 1446, 1470, 1471, 1480, 1485, 1498, 1501, 1508, 1536, 1595, 1625, 1789, 1835, 3029, 3033, 3034, 3038, 3056, 3063, 3081, 3098, 3099, 3109, 3119, 3134, 3156, 3189, 3196, 3224, 3768
Zero-point energy: 8.242 eV
Entropy at 298.15 K (vibrations below 60 cm^-1 counted as 60): 618.4 J/(mol K)
Rotational constants (GHz): 0.457, 0.148, 0.128

38
CN(c1ccnnc1)[C@@H](OC(=O)[C@H]1CCCSC1)C(=O)O C13H17N3O4S
C -2.2795 3.2724 1.2762
C -1.6023 4.4136 2.0193
N 0.2777 -2.2641 -0.9373
H 1.6473 -1.5066 0.4085
O 0.5772 -3.2507 1.8172
H -2.0604 1.1594 0.9001
C 0.5489 0.6851 1.0201
H -1.1884 -3.7158 -1.3625
C -0.0912 2.0390 0.8796
H -2.3636 3.5347 0.2197
C 0.8629 -2.8940 -3.2004
C 1.1435 -2.2274 -2.0156
H 1.6348 -3.3358 -5.1558
C -1.1060 -2.6443 -1.1833
H 2.6749 -0.9290 -1.1582
H -2.1539 5.3444 1.8981
O -1.0316 -1.6960 2.0350
H -3.2924 3.1454 1.6643
C 0.7320 3.0861 1.6179
H 0.7802 2.8427 2.6795
C 0.5764 -1.5162 0.2275
H -1.7068 -2.3912 -0.3151
C 1.8054 -2.8234 -4.2188
N 2.9513 -2.1543 -4.1470
C -1.5272 1.9546 1.4206
H -1.5433 4.1947 3.0876
H -0.0425 -3.4627 -3.3428
H -1.5098 -2.1074 -2.0426
H 0.1368 -3.5986 2.6034
H -0.1322 2.2844 -0.1839
H -1.4823 1.6695 2.4758
H 1.7529 3.1164 1.2404
O 0.1005 -0.1757 0.0734
C -0.0730 -2.1361 1.4653
C 2.3632 -1.5210 -2.0067
N 3.2163 -1.4937 -3.0199
S 0.0605 4.7448 1.3969
O 1.3437 0.3570 1.8636

N#C[C@@](O)(Cc1cccs1)c1ccco1, C11H9NO2S:

Harmonic vibrations (cm^-1): 36, 55, 66, 85, 100, 148, 165, 237, 266, 280, 368, 381, 409, 431, 469, 493, 573, 600, 607, 612, 648, 711, 715, 722, 754, 764, 836, 849, 872, 887, 890, 898, 920, 937, 1011, 1026, 1036, 1064, 1096, 1100, 1135, 1160, 1194, 1228, 1258, 1277, 1320, 1326, 1397, 1403, 1418, 1474, 1480, 1546, 1572, 1640, 2294, 3071, 3128, 3204, 3226, 3255, 3265, 3279, 3295, 3745
Zero-point energy: 4.817 eV
Entropy at 298.15 K (vibrations below 60 cm^-1 counted as 60): 483.7 J/(mol K)
Rotational constants (GHz): 0.819, 0.492, 0.371

24
N#C[C@@](O)(Cc1cccs1)c1ccco1 C11H9NO2S
H -3.9224 -0.1108 0.4268
H 3.3690 -1.8621 2.0876
S 0.0045 -0.5971 2.0139
C -1.4435 -0.9398 -1.5808
H -0.1908 2.0747 0.7968
C -2.7252 -1.2912 -1.0445
H 1.0409 -2.5020 3.1219
H -3.3087 -2.1668 -1.2648
C 0.1024 1.1128 -1.1148
N -0.4957 3.3204 -2.4188
C -3.0671 -0.2935 -0.1961
C 2.4528 -1.3180 1.9211
C -1.1155 0.2419 -1.0067
C 1.0786 0.3615 1.0721
H 3.1831 0.3133 0.6068
C 1.2542 -1.6710 2.4715
H 1.4454 -0.2481 -1.2562
O -2.0927 0.6575 -0.1579
H -0.8509 -1.4815 -2.2951
C 0.6081 1.5406 0.2850
C 2.3505 -0.1501 1.1166
O 1.1058 0.4421 -1.8398
H 1.4380 2.2297 0.1320
C -0.2209 2.3375 -1.8764

NC(=O)[C@@H]1CC[C@H]2S[C@@]2(C(=O)O)C1, C8H11NO3S:

Harmonic vibrations (cm^-1): 50, 78, 112, 136, 181, 224, 259, 293, 331, 349, 393, 433, 438, 470, 530, 540, 568, 596, 661, 675, 713, 725, 746, 770, 803, 840, 872, 938, 954, 958, 1030, 1034, 1087, 1107, 1128, 1144, 1192, 1217, 1234, 1261, 1279, 1321, 1345, 1359, 1376, 1382, 1406, 1412, 1416, 1486, 1492, 1504, 1660, 1745, 1803, 3039, 3055, 3064, 3076, 3094, 3118, 3128, 3143, 3532, 3565, 3691
Zero-point energy: 5.242 eV
Entropy at 298.15 K (vibrations below 60 cm^-1 counted as 60): 444.7 J/(mol K)
Rotational constants (GHz): 1.118, 0.638, 0.475

24
NC(=O)[C@@H]1CC[C@H]2S[C@@]2(C(=O)O)C1 C8H11NO3S
O -3.0692 1.0563 1.3202
O 3.1063 0.0010 0.2186
H 2.1606 0.7565 2.3573
C -0.9040 1.0020 -0.8038
H 1.9739 -0.4332 -2.0635
H -3.3593 0.9922 0.3916
C 0.3954 0.9285 -1.5686
C 0.9741 -0.4779 -1.6390
H 1.1073 1.5794 -1.0538
H 0.2496 1.3441 -2.5655
H 0.5858 0.0636 2.1517
C 1.0407 -1.0904 -0.2388
O -1.3867 0.2310 2.4980
C 1.9811 -0.2454 0.6200
S -2.3236 -0.0012 -1.3486
H 1.5301 -2.0637 -0.3064
H -0.3498 -1.5875 1.3567
N 1.5233 0.2065 1.8094
C -1.2790 -0.0921 0.1481
H -1.2062 2.0004 -0.5075
H 0.3569 -1.1121 -2.2776
H -0.8152 -2.1431 -0.2330
C -1.9226 0.3932 1.4299
C -0.3696 -1.3081 0.3045

O=C1NC(=O)[C@H](B(O)O)[C@@H]1CCl, C5H7BClNO4:

Harmonic vibrations (cm^-1): 52, 73, 99, 125, 159, 182, 248, 290, 344, 378, 412, 466, 535, 560, 607, 634, 643, 668, 690, 710, 756, 790, 812, 885, 941, 962, 1012, 1039, 1102, 1128, 1178, 1184, 1220, 1246, 1291, 1322, 1344, 1372, 1382, 1395, 1451, 1484, 1781, 1838, 3020, 3083, 3112, 3187, 3624, 3697, 3848
Zero-point energy: 3.742 eV
Entropy at 298.15 K (vibrations below 60 cm^-1 counted as 60): 437.0 J/(mol K)
Rotational constants (GHz): 1.068, 0.793, 0.591

19
O=C1NC(=O)[C@H](B(O)O)[C@@H]1CCl C5H7BClNO4
H 0.0696 1.4222 -1.2447
N 1.9368 0.5524 0.7902
O 0.5158 2.2436 1.4074
C 1.9555 -0.5640 -0.0272
C 0.6269 -0.6063 -0.7754
Cl -0.5421 -1.8352 1.3555
C -0.0625 0.7198 -0.4128
H 0.5249 -2.7405 -0.5300
O -2.4493 -0.0101 -0.8431
C 0.7791 1.2921 0.7042
H -3.3697 0.1270 -0.6059
H 0.8424 -0.6824 -1.8414
O 2.8505 -1.3649 -0.0934
H 2.6606 0.7478 1.4630
H -1.0418 -1.9718 -0.9286
C -0.1123 -1.8745 -0.3807
H -1.4296 2.1343 1.2512
B -1.6231 0.7728 -0.0958
O -2.1319 1.6375 0.8075

C[C@@H](c1ccccc1)c1cc(/C=N/O)c2cocc2c1, C17H15NO2:

Harmonic vibrations (cm^-1): 23, 27, 41, 91, 111, 122, 161, 172, 182, 243, 251, 279, 290, 300, 351, 352, 371, 395, 402, 410, 495, 538, 556, 573, 591, 622, 628, 638, 669, 702, 712, 728, 760, 771, 780, 793, 822, 860, 885, 900, 907, 929, 947, 964, 988, 988, 1005, 1009, 1020, 1049, 1074, 1080, 1081, 1106, 1130, 1170, 1172, 1195, 1199, 1221, 1236, 1260, 1281, 1288, 1302, 1336, 1341, 1370, 1380, 1396, 1410, 1441, 1453, 1487, 1504, 1507, 1525, 1531, 1583, 1606, 1632, 1651, 1657, 1693, 3015, 3036, 3114, 3122, 3125, 3160, 3166, 3169, 3185, 3194, 3199, 3207, 3285, 3317, 3844
Zero-point energy: 7.615 eV
Entropy at 298.15 K (vibrations below 60 cm^-1 counted as 60): 545.0 J/(mol K)
Rotational constants (GHz): 0.504, 0.212, 0.168

35
C[C@@H](c1ccccc1)c1cc(/C=N/O)c2cocc2c1 C17H15NO2
H -2.0453 -1.2104 -2.3451
H 1.6925 -2.4474 3.9530
H 0.4376 2.1956 -3.0986
C 0.1662 -0.8305 -0.6006
C 1.1244 -2.5744 3.0532
C 1.4781 -0.5543 1.4802
C -0.1873 -0.1762 -1.9190
C -0.2557 -3.6927 1.7579
H -1.0140 -2.5953 -0.8192
C -1.8827 1.3299 -0.7967
C 1.0726 -0.1064 0.2541
C -2.0526 3.6733 -1.3378
C 0.9632 -1.8177 1.9263
H 0.7539 -0.0017 -2.4508
C -0.3870 2.2976 -2.4040
C -0.3329 -2.0325 -0.1969
H -0.6154 -1.9904 -3.0400
H 1.4390 0.8512 -0.0985
O 0.3869 -3.7078 2.9499
H -3.3123 2.6641 0.0789
C 2.3911 0.2554 2.2678
H 2.7360 1.2028 1.8609
H -0.6414 4.3937 -2.7856
C -2.4947 2.5647 -0.6212
N 2.7839 -0.1327 3.4222
C -0.8236 1.1820 -1.6935
C -0.9957 3.5373 -2.2291
H -2.5252 4.6348 -1.1968
H -2.2195 0.4737 -0.2256
O 3.6519 0.8143 3.9783
C 0.0580 -2.5494 1.0761
H 3.8708 0.4264 4.8280
H -0.8807 -4.5393 1.5434
C -1.0790 -1.0299 -2.8166
H -1.2612 -0.5078 -3.7543